**Electron affinities of radicals (calculated, gas phase, 298.15 K, ±0.4 kcal/mol)**

radical: anion | electron affinity (kcal/mol)
- CCC1=N[N]N=C1: CCc1cn[n-]n1 | 75.6